Effects of one substituent (calculated, isolated molecules, 298.15 K, machine-learned potential, ±2 kJ/mol):

Bond dissociation enthalpy:

substituent: molecule, product, bond dissociation enthalpy (kJ/mol)
cyano: CS(=O)(=O)c1cccc2cc(C#N)[nH]c12, CS(=O)(=O)c1c[c]cc2cc(C#N)[nH]c12 + [H], 477
bromo: CS(=O)(=O)c1cccc2cc(Br)[nH]c12, CS(=O)(=O)c1c[c]cc2cc(Br)[nH]c12 + [H], 476
aminomethyl: CS(=O)(=O)c1cccc2cc(CN)[nH]c12, CS(=O)(=O)c1c[c]cc2cc(CN)[nH]c12 + [H], 475
vinyl: C=Cc1cc2cccc(S(C)(=O)=O)c2[nH]1, C=Cc1cc2c[c]cc(S(C)(=O)=O)c2[nH]1 + [H], 475
methylthio: CSc1cc2cccc(S(C)(=O)=O)c2[nH]1, CSc1cc2c[c]cc(S(C)(=O)=O)c2[nH]1 + [H], 475

Deprotonation enthalpy:

substituent: molecule, product, deprotonation enthalpy (kJ/mol)
amino: CC(=O)CC(=O)Nc1cccc(N)c1, CC(=O)[CH-]C(=O)Nc1cccc(N)c1, 1396
nitro: CC(=O)CC(=O)Nc1cccc([N+](=O)[O-])c1, CC(=O)[CH-]C(=O)Nc1cccc([N+](=O)[O-])c1, 1362
aminomethyl: CC(=O)CC(=O)Nc1cccc(CN)c1, CC(=O)[CH-]C(=O)Nc1cccc(CN)c1, 1385
dimethylamino: CC(=O)CC(=O)Nc1cccc(N(C)C)c1, CC(=O)[CH-]C(=O)Nc1cccc(N(C)C)c1, 1397
methoxycarbonyl: COC(=O)c1cccc(NC(=O)CC(C)=O)c1, COC(=O)c1cccc(NC(=O)[CH-]C(C)=O)c1, 1380

Proton affinity:

substituent: molecule, product, proton affinity (kJ/mol)
trifluoromethyl: CC(CBr)OC(=O)CC(F)(F)F, CC(CBr)OC(=[OH+])CC(F)(F)F, 811
carboxy: CC(CBr)OC(=O)CC(=O)O, CC(CBr)OC(=[OH+])CC(=O)O, 870
cyanomethyl: CC(CBr)OC(=O)CCC#N, CC(CBr)OC(=[OH+])CCC#N, 828
H: CC(=O)OC(C)CBr, CC(=[OH+])OC(C)CBr, 834
4-chlorophenyl: CC(CBr)OC(=O)Cc1ccc(Cl)cc1, CC(CBr)OC(=[OH+])Cc1ccc(Cl)cc1, 855